# Bond strengths of CC(=O)n1cc(CO)c([N+](=O)[O-])n1 (calculated, isolated molecules, 298.15 K, some bonds left out, from a machine-learned potential, ±2 kJ/mol)

bond: radicals formed, bond dissociation enthalpy (kJ/mol)
- C-H: CC(=O)n1[c]c(CO)c([N+](=O)[O-])n1 + hydrogen atom ([H]), 510.6
- C-C: CC(=O)n1c[c]c([N+](=O)[O-])n1 + [CH2]O, 463.3
- O-H: CC(=O)n1cc(C[O])c([N+](=O)[O-])n1 + hydrogen atom ([H]), 445.3
- C-N: acetyl radical (C[C]=O) + O=[N+]([O-])C1=N[N]C=C1CO, 418.6
- C-H: [CH2]C(=O)n1cc(CO)c([N+](=O)[O-])n1 + hydrogen atom ([H]), 407.7
- C-C: methyl radical ([CH3]) + O=[C]n1cc(CO)c([N+](=O)[O-])n1, 403.2
- C-O: [CH2]c1cn(C(C)=O)nc1[N+](=O)[O-] + hydroxyl radical ([OH]), 354.4
- C-H: CC(=O)n1cc([CH]O)c([N+](=O)[O-])n1 + hydrogen atom ([H]), 351.9